## Proton affinities, computed (gas phase, 298.15 K, machine-learned potential, ±0.02 eV)

### O=C(O)CCC=NO

ion formed: atom; proton affinity (eV)
- O=C(O)CCC=[NH+]O: N; 9.261

### O=CC(CC1CO1)=NO

- ON=C(C=[OH+])CC1CO1: O; 8.861
- O=CC(CC1CO1)=[NH+]O: N; 8.817
- O=CC(CC1C[OH+]1)=NO: O; 8.689

### O=CCC(=NO)c1cccs1

- O=CCC(=[NH+]O)c1cccs1: N; 9.342

### O=[N+]([O-])CC=NO

- O=[N+]([O-])CC=[NH+]O: N; 8.368